## Electron affinities of radicals (calculated, isolated molecules, 298.15 K, ±0.5 kcal/mol)

radical: anion; electron affinity (kcal/mol)
CC(C)(C)c1ccc2ccc(C([O])=O)cc2n1: CC(C)(C)c1ccc2ccc(C(=O)[O-])cc2n1; 85.6
[C]#Cc1ccc(B(O)O)o1: [C-]#Cc1ccc(B(O)O)o1; 76.2
C#Cc1ccc(B([O])O)o1: C#Cc1ccc(B([O-])O)o1; 80.7
[CH2]S(=O)(=O)c1ccc(CN)o1: [CH2-]S(=O)(=O)c1ccc(CN)o1; 57.7
CS(=O)(=O)c1ccc(C[NH])o1: CS(=O)(=O)c1ccc(C[NH-])o1; 33.8